Calculated forces (±0.2 kcal/mol/Å), one bond to hydrogen stretched or pressed. Atoms in the order of the SMILES, hydrogens last

molecule,bond,relaxed length (Å),length (Å),"force on H, away from its neighbour (kcal/mol/Å)",energy above the relaxed shape (kcal/mol)
CS(=O)(=O)OC[C@@H](O)CCl,C6–H14,1.088,1.197,-61.8,3.7
CC[C@@H](Cl)CC(=O)O,C2–H13,1.091,1.418,-101.9,22.5